# Calculated proton affinities (gas phase, 298.15 K, from a machine-learned potential, ±2 kJ/mol)

## NC(=O)C(=O)C=CC(O)CO

ion formed: atom; proton affinity (kJ/mol)
- NC(=[OH+])C(=O)C=CC(O)CO: O; 874.9
- NC(=O)C(=[OH+])C=CC(O)CO: O; 862.7

## NC(=O)C(=O)C=CC(O)c1ccc(Cl)cc1

- NC(=[OH+])C(=O)C=CC(O)c1ccc(Cl)cc1: O; 874.0
- NC(=O)C(=[OH+])C=CC(O)c1ccc(Cl)cc1: O; 857.9

## NC(=O)C(=O)C=CCO

- NC(=[OH+])C(=O)C=CCO: O; 865.4
- NC(=O)C(=[OH+])C=CCO: O; 844.7

## NC(=O)C(O)C=CC=O

- NC(=[OH+])C(O)C=CC=O: O; 902.2

## NC(=O)C=CC(O)c1ccco1

- NC(=[OH+])C=CC(O)c1ccco1: O; 933.6

## NC(O)C=CC(=O)[SiH3]

- [NH3+]C(O)C=CC(=O)[SiH3]: N; 924.3
- NC(O)C=CC(=[OH+])[SiH3]: O; 859.2

## NCC(=O)C=CC(O)c1ccc(F)cc1

- [NH3+]CC(=O)C=CC(O)c1ccc(F)cc1: N; 934.7
- NCC(=[OH+])C=CC(O)c1ccc(F)cc1: O; 917.1

## NCC(O)C=CC(=O)[N+](=O)[O-]

- [NH3+]CC(O)C=CC(=O)[N+](=O)[O-]: N; 904.7

## NCC(O)C=CC=O

- [NH3+]CC(O)C=CC=O: N; 933.0
- NCC([OH2+])C=CC=O: O; 890.6

## Nc1ccc(C(=O)C=CC(O)C(F)(F)F)cc1

- Nc1ccc(C(=[OH+])C=CC(O)C(F)(F)F)cc1: O; 931.0
- [NH3+]c1ccc(C(=O)C=CC(O)C(F)(F)F)cc1: N; 855.5

## Nc1ccc(C(=O)C=CCO)cc1

- Nc1ccc(C(=[OH+])C=CCO)cc1: O; 941.9
- [NH3+]c1ccc(C(=O)C=CCO)cc1: N; 869.8

## Nc1ccc(C(O)C=CC(=O)C(F)F)cc1

- [NH3+]c1ccc(C(O)C=CC(=O)C(F)F)cc1: N; 877.7
- Nc1ccc(C(O)C=CC(=[OH+])C(F)F)cc1: O; 873.9
- Nc1ccc(C([OH2+])C=CC(=O)C(F)F)cc1: O; 863.2